# Conformers, calculated (isolated molecules, atoms numbered as in the SMILES, hydrogens last, from a machine-learned potential, ±0.4 kJ/mol)

## NCn1nnnc1C(N)=O

conformer: shape | ΔE (kJ/mol)
1: H11-N1-C2-N3 59°; N1-C2-N3-N4 -109°; N6-C7-C8-N9 -7°; C7-C8-N9-H15 3°; hydrogen bond N1-H···O10 2.30 Å | 0.0
2: H11-N1-C2-N3 145°; N1-C2-N3-N4 -109°; N6-C7-C8-N9 -1°; C7-C8-N9-H15 179° | 9.3
3: H11-N1-C2-N3 -60°; N1-C2-N3-N4 0°; N6-C7-C8-N9 0°; C7-C8-N9-H15 180° | 12.3

## COc1ccc([C@H]2C(=O)N[C@H]2CC(C)=O)cc1

1: C1-O2-C3-C4 180°; C5-C6-C7-C8 -17°; N10-C11-C12-C13 172°; C11-C12-C13-C14 -149° | 0.0
2: C1-O2-C3-C4 1°; C5-C6-C7-C8 -13°; N10-C11-C12-C13 174°; C11-C12-C13-C14 -155° | 0.1
3: C1-O2-C3-C4 1°; C5-C6-C7-C8 -7°; N10-C11-C12-C13 -64°; C11-C12-C13-C14 179° | 0.6

## C=C(CO/C=C/c1cccs1)B(O)O

1: C1-C2-C3-O4 134°; C2-C3-O4-C5 180°; C3-O4-C5-C6 0°; C5-C6-C7-C8 176°; C1-C2-B12-O13 -164° | 0.0
2: C1-C2-C3-O4 -132°; C2-C3-O4-C5 70°; C3-O4-C5-C6 -178°; C5-C6-C7-C8 178°; C1-C2-B12-O13 -14° | 2.7
3: C1-C2-C3-O4 -133°; C2-C3-O4-C5 70°; C3-O4-C5-C6 -170°; C5-C6-C7-C8 -23°; C1-C2-B12-O13 168° | 7.2

## C=C(CO/C=C\c1cccs1)B(O)O

1: C1-C2-C3-O4 -130°; C2-C3-O4-C5 71°; C3-O4-C5-C6 -172°; C5-C6-C7-C8 177°; C1-C2-B12-O13 166° | 0.0
2: C1-C2-C3-O4 -135°; C2-C3-O4-C5 69°; C3-O4-C5-C6 -163°; C5-C6-C7-C8 -15°; C1-C2-B12-O13 -14° | 4.2
3: C1-C2-C3-O4 -123°; C2-C3-O4-C5 73°; C3-O4-C5-C6 -174°; C5-C6-C7-C8 176°; C1-C2-B12-O13 -26° | 12.8
4: C1-C2-C3-O4 -126°; C2-C3-O4-C5 -179°; C3-O4-C5-C6 -171°; C5-C6-C7-C8 -179°; C1-C2-B12-O13 -30° | 15.2

## CNc1cccc(C#CNC(C)=O)c1S(N)(=O)=O

1: C1-N2-C3-C4 -1°; C9-N10-C11-C12 -180°; C7-C14-S15-N16 -60°; C14-S15-N16-H30 105°; hydrogen bond N2-H···O17 1.84 Å; hydrogen bond N16-H···O13 1.94 Å | 0.0
2: C1-N2-C3-C4 6°; C9-N10-C11-C12 -1°; C7-C14-S15-N16 -62°; C14-S15-N16-H30 93°; hydrogen bond N2-H···O17 1.86 Å | 8.5

## Oc1ccc(CF)s1

1: H9-O1-C2-C3 -178°; C4-C5-C6-F7 104° | 0.0
2: H9-O1-C2-C3 1°; C4-C5-C6-F7 -1° | 7.2
3: H9-O1-C2-C3 -180°; C4-C5-C6-F7 -2° | 9.6